Computed heats of reaction (gas phase, 298.15 K, ±1 kcal/mol)

| reaction | type | ΔH (kcal/mol) | Gibbs energy of reaction (kcal/mol) |
| --- | --- | --- | --- |
| COC(=O)C(F)Cc1ccc(C(F)(F)F)cc1 + ClCl (chlorine) = COC(=O)C(F)Cc1ccc(C(F)(F)F)c(Cl)c1 + Cl (hydrogen chloride) | chlorination of the aromatic ring | -26.1 | -25.2 |